## Computed molecules in contact (isolated molecules, best geometry found, against the relaxed molecules far apart, ±0.4 kJ/mol)

pair: interaction energy (kJ/mol); closest contact
N#C[C@@H](O)CCl with CC (ethane): -10; H···H 2.15 Å
NCN=C=O with Cc1ccccc1 (toluene): -26; H···C 2.67 Å
N#C[C@@H]1CCN1 with Nc1ccccc1 (aniline): -31; H···N 2.34 Å
NC(N)=[NH2+] (guanidinium) with c1ccsc1 (thiophene): -58; H···C 2.33 Å